**Enthalpies of homolysis, calculated (isolated molecules, 298.15 K, ±1.7 kJ/mol)**

BrC1CN1

| bond | radicals formed | enthalpy of homolysis (kJ/mol) |
| --- | --- | --- |
| C-Br | bromine atom, [Br] + [CH]1CN1 | 314 |
| C-H | Br[C]1CN1 + hydrogen atom, [H] | 429 |
| C-H | BrC1[CH]N1 + hydrogen atom, [H] | 441 |
| N-H | BrC1C[N]1 + hydrogen atom, [H] | 400 |

C1CC(C2CN2)C1

| bond | radicals formed | enthalpy of homolysis (kJ/mol) |
| --- | --- | --- |
| C-C | [CH]1CCC1 + [CH]1CN1 | 406 |
| C-H | [CH]1CC(C2CN2)C1 + hydrogen atom, [H] | 417 |
| C-H | [CH]1CCC1C1CN1 + hydrogen atom, [H] | 420 |
| C-H | C1C[C](C2CN2)C1 + hydrogen atom, [H] | 403 |
| C-H | C1CC([C]2CN2)C1 + hydrogen atom, [H] | 430 |
| C-H | [CH]1NC1C1CCC1 + hydrogen atom, [H] | 438 |
| N-H | C1CC(C2C[N]2)C1 + hydrogen atom, [H] | 393 |